Enthalpies of isomers (computed, gas phase, 298.15 K)

C7H11NO3 (±0.2 kcal/mol)

{"isomer": "CC(=O)C[C@H]1C[N@]1OC(C)=O", "delta_h_relative_to_the_lowest_isomer_listed_kcal_per_mol": 0.0}
{"isomer": "CC(=O)C[C@H]1C[N@@]1OC(C)=O", "delta_h_relative_to_the_lowest_isomer_listed_kcal_per_mol": 0.0}

C8H15NO2S2 (±0.2 kcal/mol)

{"isomer": "NS(=O)(=O)[C@]12CCCC[C@@H]1SCC2", "delta_h_relative_to_the_lowest_isomer_listed_kcal_per_mol": 4.1}
{"isomer": "NS(=O)(=O)[C@]12CCCC[C@H]1SCC2", "delta_h_relative_to_the_lowest_isomer_listed_kcal_per_mol": 0.0}

C4H6Cl2 (±0.3 kcal/mol)

{"isomer": "ClC[C@H]1C[C@@H]1Cl", "delta_h_relative_to_the_lowest_isomer_listed_kcal_per_mol": 11.2}
{"isomer": "ClC(Cl)C1CC1", "delta_h_relative_to_the_lowest_isomer_listed_kcal_per_mol": 11.1}
{"isomer": "C=CCC(Cl)Cl", "delta_h_relative_to_the_lowest_isomer_listed_kcal_per_mol": 5.4}
{"isomer": "ClC/C=C/CCl", "delta_h_relative_to_the_lowest_isomer_listed_kcal_per_mol": 3.9}
{"isomer": "C=C(C)C(Cl)Cl", "delta_h_relative_to_the_lowest_isomer_listed_kcal_per_mol": 3.0}
{"isomer": "C/C(Cl)=C/CCl", "delta_h_relative_to_the_lowest_isomer_listed_kcal_per_mol": 0.0}

C9H9NO2 (±0.2 kcal/mol)

{"isomer": "N#C[C@@H]1C=C[C@@H](CC(=O)O)C=C1", "delta_h_relative_to_the_lowest_isomer_listed_kcal_per_mol": 0.2}
{"isomer": "N#C[C@@H]1C=C[C@H](CC(=O)O)C=C1", "delta_h_relative_to_the_lowest_isomer_listed_kcal_per_mol": 0.0}

C15H24NO3PS (±0.3 kcal/mol)

{"isomer": "CP(C)[C@H]1CCC[C@@H](S(=O)(=O)[C@@H]2Cc3c[nH]cc3CO2)C1", "delta_h_relative_to_the_lowest_isomer_listed_kcal_per_mol": 1.9}
{"isomer": "CP(C)[C@H]1CCC[C@H](S(=O)(=O)[C@@H]2Cc3c[nH]cc3CO2)C1", "delta_h_relative_to_the_lowest_isomer_listed_kcal_per_mol": 1.6}
{"isomer": "CP(C)[C@H]1CCC[C@H](S(=O)(=O)[C@H]2Cc3c[nH]cc3CO2)C1", "delta_h_relative_to_the_lowest_isomer_listed_kcal_per_mol": 1.4}
{"isomer": "CP(C)[C@H]1CCC[C@@H](S(=O)(=O)[C@H]2Cc3c[nH]cc3CO2)C1", "delta_h_relative_to_the_lowest_isomer_listed_kcal_per_mol": 0.0}

C8H7ClN4O3S (±0.7 kcal/mol)

{"isomer": "NC(=O)C(=O)S[C@H]1C[C@H](Cl)c2nnncc2O1", "delta_h_relative_to_the_lowest_isomer_listed_kcal_per_mol": 22.6}
{"isomer": "O=C(O)n1ncc(CCl)c1OCc1ncns1", "delta_h_relative_to_the_lowest_isomer_listed_kcal_per_mol": 0.0}

C17H21NO3S2 (±1 kcal/mol)

{"isomer": "C=CC1(OCc2cccc3c(S(C)(=O)=O)nsc23)CCCCC1", "delta_h_relative_to_the_lowest_isomer_listed_kcal_per_mol": 18.1}
{"isomer": "CO[C@H]1CC[C@H]2CCC[C@@]2(S(=O)(=O)c2cccc3ncsc23)C1", "delta_h_relative_to_the_lowest_isomer_listed_kcal_per_mol": 0.0}

C4H7NO3 (±0.18 kcal/mol)

{"isomer": "NC(=O)[C@H]1O[C@H]1CO", "delta_h_relative_to_the_lowest_isomer_listed_kcal_per_mol": 1.5}
{"isomer": "NC(=O)[C@H]1O[C@@H]1CO", "delta_h_relative_to_the_lowest_isomer_listed_kcal_per_mol": 0.0}